Bond strengths (computed, isolated molecules, 298.15 K, ±2 kJ/mol)

CC(=O)ON=Cc1ccnnc1CC(C)C:

bond: radicals formed | bond dissociation enthalpy (kJ/mol)
C-H: CC(=O)ON=Cc1[c]cnnc1CC(C)C + hydrogen atom ([H]) | 465.5
C-H: CC(=O)ON=Cc1c[c]nnc1CC(C)C + hydrogen atom ([H]) | 458.4
C-C: [CH]=NOC(C)=O + CC(C)Cc1[c]ccnn1 | 453.8
C-H: [CH2]C(C)Cc1nnccc1C=NOC(C)=O + hydrogen atom ([H]) | 428.2
C-H: CC(=O)ON=[C]c1ccnnc1CC(C)C + hydrogen atom ([H]) | 425.7
C-C: CC(=O)ON=Cc1[c]nncc1 + [CH2]C(C)C | 422.6
C-H: [CH2]C(=O)ON=Cc1ccnnc1CC(C)C + hydrogen atom ([H]) | 412.0
C-H: C[C](C)Cc1nnccc1C=NOC(C)=O + hydrogen atom ([H]) | 403.2
C-C: methyl radical ([CH3]) + CC(C)Cc1nnccc1C=NO[C]=O | 389.8
C-H: CC(=O)ON=Cc1ccnnc1[CH]C(C)C + hydrogen atom ([H]) | 375.7
C-C: C[CH]Cc1nnccc1C=NOC(C)=O + methyl radical ([CH3]) | 370.2
C-C: [CH2]c1nnccc1C=NOC(C)=O + isopropyl radical (C[CH]C) | 325.5
C-O: acetyl radical (C[C]=O) + CC(C)Cc1nnccc1C=N[O] | 297.2
N-O: CC([O])=O + CC(C)Cc1nnccc1C=[N] | 215.1

CN(C)c1ccc(Cc2ccccc2)s1:

C-H: CN(C)c1[c]cc(Cc2ccccc2)s1 + hydrogen atom ([H]) | 483.1
C-H: CN(C)c1c[c]c(Cc2ccccc2)s1 + hydrogen atom ([H]) | 479.8
C-H: CN(C)c1ccc(Cc2[c]cccc2)s1 + hydrogen atom ([H]) | 473.1
C-H: CN(C)c1ccc(Cc2cc[c]cc2)s1 + hydrogen atom ([H]) | 472.0
C-H: CN(C)c1ccc(Cc2c[c]ccc2)s1 + hydrogen atom ([H]) | 470.0
C-N: C[N]C + [c]1ccc(Cc2ccccc2)s1 | 410.8
C-C: CN(C)c1cc[c]s1 + benzyl radical ([CH2]c1ccccc1) | 400.1
C-H: [CH2]N(C)c1ccc(Cc2ccccc2)s1 + hydrogen atom ([H]) | 379.0
C-C: [CH2]c1ccc(N(C)C)s1 + phenyl radical ([c]1ccccc1) | 360.4
C-H: CN(C)c1ccc([CH]c2ccccc2)s1 + hydrogen atom ([H]) | 323.9
C-N: methyl radical ([CH3]) + C[N]c1ccc(Cc2ccccc2)s1 | 253.7

CC(=O)OC(CCO)CP(C)C:

O-H: CC(=O)OC(CC[O])CP(C)C + hydrogen atom ([H]) | 450.0
C-O: acetyl radical (C[C]=O) + CP(C)CC([O])CCO | 428.4
C-H: CC(=O)OC([CH]CO)CP(C)C + hydrogen atom ([H]) | 425.1
C-H: [CH2]C(=O)OC(CCO)CP(C)C + hydrogen atom ([H]) | 413.4
C-H: [CH2]P(C)CC(CCO)OC(C)=O + hydrogen atom ([H]) | 411.3
C-H: CC(=O)OC(C[CH]O)CP(C)C + hydrogen atom ([H]) | 409.7
C-H: CC(=O)O[C](CCO)CP(C)C + hydrogen atom ([H]) | 408.6
C-O: [CH2]CC(CP(C)C)OC(C)=O + hydroxyl radical ([OH]) | 406.2
C-H: CC(=O)OC([CH]P(C)C)CCO + hydrogen atom ([H]) | 401.6
C-C: methyl radical ([CH3]) + CP(C)CC(CCO)O[C]=O | 400.3
C-C: CC(=O)O[CH]CP(C)C + [CH2]CO | 382.2
C-O: CC([O])=O + CP(C)C[CH]CCO | 381.9
C-C: [CH2]C(CP(C)C)OC(C)=O + [CH2]O | 379.2
C-C: CC(=O)O[CH]CCO + [CH2]P(C)C | 363.3
C-P: C[P]CC(CCO)OC(C)=O + methyl radical ([CH3]) | 311.6
C-P: [CH2]C(CCO)OC(C)=O + C[P]C | 310.5

O=[N+]([O-])C(c1ccccc1)c1cccs1:

C-H: O=[N+]([O-])C(c1ccccc1)c1cc[c]s1 + hydrogen atom ([H]) | 492.7
C-H: O=[N+]([O-])C(c1ccccc1)c1c[c]cs1 + hydrogen atom ([H]) | 484.5
C-H: O=[N+]([O-])C(c1ccccc1)c1[c]ccs1 + hydrogen atom ([H]) | 484.4
C-H: O=[N+]([O-])C(c1[c]cccc1)c1cccs1 + hydrogen atom ([H]) | 473.6
C-H: O=[N+]([O-])C(c1cc[c]cc1)c1cccs1 + hydrogen atom ([H]) | 473.2
C-H: O=[N+]([O-])C(c1c[c]ccc1)c1cccs1 + hydrogen atom ([H]) | 473.0
C-C: O=[N+]([O-])[CH]c1ccccc1 + [c]1cccs1 | 392.6
C-C: O=[N+]([O-])[CH]c1cccs1 + phenyl radical ([c]1ccccc1) | 348.9
C-H: O=[N+]([O-])[C](c1ccccc1)c1cccs1 + hydrogen atom ([H]) | 330.7
C-N: O=[N+][O-] + [CH](c1ccccc1)c1cccs1 | 163.1

CC(=O)CC(=O)CC(=O)O:

O-H: CC(=O)CC(=O)CC([O])=O + hydrogen atom ([H]) | 464.0
C-O: CC(=O)CC(=O)C[C]=O + hydroxyl radical ([OH]) | 458.4
C-H: [CH2]C(=O)CC(=O)CC(=O)O + hydrogen atom ([H]) | 405.8
C-H: CC(=O)CC(=O)[CH]C(=O)O + hydrogen atom ([H]) | 386.4
C-H: CC(=O)[CH]C(=O)CC(=O)O + hydrogen atom ([H]) | 383.0
C-C: [CH2]C(=O)CC(C)=O + O=[C]O | 360.9
C-C: methyl radical ([CH3]) + O=[C]CC(=O)CC(=O)O | 359.7
C-C: CC(=O)C[C]=O + [CH2]C(=O)O | 335.6
C-C: [CH2]C(C)=O + O=[C]CC(=O)O | 334.4
C-C: acetyl radical (C[C]=O) + [CH2]C(=O)CC(=O)O | 327.6

C=CCC(=O)CCC(=O)OC(C)=O:

C-H: [CH]=CCC(=O)CCC(=O)OC(C)=O + hydrogen atom ([H]) | 468.3
C-H: C=[C]CC(=O)CCC(=O)OC(C)=O + hydrogen atom ([H]) | 450.2
C-H: [CH2]C(=O)OC(=O)CCC(=O)CC=C + hydrogen atom ([H]) | 415.3
C-H: C=CCC(=O)C[CH]C(=O)OC(C)=O + hydrogen atom ([H]) | 402.1
C-H: C=CCC(=O)[CH]CC(=O)OC(C)=O + hydrogen atom ([H]) | 397.1
C-C: vinyl radical ([CH]=C) + [CH2]C(=O)CCC(=O)OC(C)=O | 395.1
C-C: [CH2]CC(=O)CC=C + CC(=O)O[C]=O | 385.5
C-C: C=CCC(=O)CCC(=O)O[C]=O + methyl radical ([CH3]) | 382.9
C-O: C=CCC(=O)CCC([O])=O + acetyl radical (C[C]=O) | 382.7
C-O: C=CCC(=O)CC[C]=O + CC([O])=O | 381.1
C-C: C=CC[C]=O + [CH2]CC(=O)OC(C)=O | 361.2
C-C: [CH2]C(=O)CC=C + [CH2]C(=O)OC(C)=O | 344.0
C-H: C=C[CH]C(=O)CCC(=O)OC(C)=O + hydrogen atom ([H]) | 336.4
C-C: allyl radical ([CH2]C=C) + CC(=O)OC(=O)CC[C]=O | 296.7

CCc1ncc(F)cn1:

C-F: CCc1nc[c]cn1 + fluorine atom ([F]) | 522.7
C-H: CCc1n[c]c(F)cn1 + hydrogen atom ([H]) | 447.4
C-C: ethyl radical ([CH2]C) + Fc1cn[c]nc1 | 429.8
C-H: [CH2]Cc1ncc(F)cn1 + hydrogen atom ([H]) | 427.9
C-H: C[CH]c1ncc(F)cn1 + hydrogen atom ([H]) | 369.9
C-C: methyl radical ([CH3]) + [CH2]c1ncc(F)cn1 | 335.8